**Reaction enthalpies from bond strengths, computed (isolated molecules, 298.15 K, bond dissociation enthalpies in kJ/mol, machine-learned potential, ±2 kJ/mol)**

O=P(O)(O)OCC(O)c1ccncc1 + chloromethane (CCl) -> methanol (CO) + O=P(O)(O)OCC(Cl)c1ccncc1
Broken: O-C in O=P(O)(O)OCC(O)c1ccncc1 370.0, C-Cl in chloromethane (CCl) 349.7
Formed: O-C in methanol (CO) 384.1, C-Cl in O=P(O)(O)OCC(Cl)c1ccncc1 309.1
ΔH = 719.7 - 693.2 = 26.5 kJ/mol

CC(=O)OCSC(=O)CO + hydrogen sulfide (S) -> CC(=O)OCS + O=C(S)CO
Broken: C-S in CC(=O)OCSC(=O)CO 311.9, S-H in hydrogen sulfide (S) 380.5
Formed: C-S in CC(=O)OCS 311.9, S-H in O=C(S)CO 373.6
ΔH = 692.4 - 685.5 = 6.9 kJ/mol

CCC(C)CCS + bromine (BrBr) -> bromoethane (CCBr) + CC(Br)CCS
Broken: C-C in CCC(C)CCS 362.0, Br-Br in bromine (BrBr) 192.5
Formed: C-Br in bromoethane (CCBr) 296.5, C-Br in CC(Br)CCS 302.3
ΔH = 554.5 - 598.8 = -44.3 kJ/mol

C#Cc1c[nH]c(N)n1 + chloromethane (CCl) -> Cc1c[nH]c(N)n1 + chloroacetylene (C#CCl)
Broken: C-C in C#Cc1c[nH]c(N)n1 605.8, C-Cl in chloromethane (CCl) 349.7
Formed: C-C in Cc1c[nH]c(N)n1 459.6, C-Cl in chloroacetylene (C#CCl) 458.6
ΔH = 955.5 - 918.2 = 37.3 kJ/mol

CC(=O)OCS(=O)(=O)NCCO + chloromethane (CCl) -> methyl acetate (COC(C)=O) + O=S(=O)(CCl)NCCO
Broken: O-C in CC(=O)OCS(=O)(=O)NCCO 363.9, C-Cl in chloromethane (CCl) 349.7
Formed: O-C in methyl acetate (COC(C)=O) 364.8, C-Cl in O=S(=O)(CCl)NCCO 344.7
ΔH = 713.6 - 709.5 = 4.1 kJ/mol